Computed effects of one substituent (isolated molecules, 298.15 K, machine-learned potential, ±0.6 kcal/mol)

Bond dissociation enthalpy:

substituent,molecule,product,bond dissociation enthalpy (kcal/mol)
tert-butyl,CC(C)(C)CC(C)(C)S(C)(=O)=O,C[C](CC(C)(C)C)S(C)(=O)=O + [CH3],81.4
methylsulfonyl,CC(C)(CS(C)(=O)=O)S(C)(=O)=O,[CH3] + C[C](CS(C)(=O)=O)S(C)(=O)=O,83.2
isopropyl,CC(C)CC(C)(C)S(C)(=O)=O,C[C](CC(C)C)S(C)(=O)=O + [CH3],83.6
bromo,CC(C)(CBr)S(C)(=O)=O,[CH3] + C[C](CBr)S(C)(=O)=O,84.6
methylthio,CSCC(C)(C)S(C)(=O)=O,CSC[C](C)S(C)(=O)=O + [CH3],84.8
benzyl,CC(C)(CCc1ccccc1)S(C)(=O)=O,[CH3] + C[C](CCc1ccccc1)S(C)(=O)=O,85.0
acetyl,CC(=O)CC(C)(C)S(C)(=O)=O,C[C](CC(C)=O)S(C)(=O)=O + [CH3],85.3
mercapto,CC(C)(CS)S(C)(=O)=O,[CH3] + C[C](CS)S(C)(=O)=O,85.5
nitro,CC(C)(C[N+](=O)[O-])S(C)(=O)=O,[CH3] + C[C](C[N+](=O)[O-])S(C)(=O)=O,85.7
formyl,CC(C)(CC=O)S(C)(=O)=O,[CH3] + C[C](CC=O)S(C)(=O)=O,85.8
aminomethyl,CC(C)(CCN)S(C)(=O)=O,[CH3] + C[C](CCN)S(C)(=O)=O,86.1
phenyl,CC(C)(Cc1ccccc1)S(C)(=O)=O,[CH3] + C[C](Cc1ccccc1)S(C)(=O)=O,86.3
hydroxymethyl,CC(C)(CCO)S(C)(=O)=O,[CH3] + C[C](CCO)S(C)(=O)=O,86.4
methyl,CCC(C)(C)S(C)(=O)=O,CC[C](C)S(C)(=O)=O + [CH3],86.5
vinyl,C=CCC(C)(C)S(C)(=O)=O,C=CC[C](C)S(C)(=O)=O + [CH3],86.9
methoxycarbonyl,COC(=O)CC(C)(C)S(C)(=O)=O,COC(=O)C[C](C)S(C)(=O)=O + [CH3],88.4
ethynyl,C#CCC(C)(C)S(C)(=O)=O,C#CC[C](C)S(C)(=O)=O + [CH3],88.6
acetamido,CC(=O)NCC(C)(C)S(C)(=O)=O,C[C](CNC(C)=O)S(C)(=O)=O + [CH3],89.0
methoxy,COCC(C)(C)S(C)(=O)=O,COC[C](C)S(C)(=O)=O + [CH3],89.6
fluoro,CC(C)(CF)S(C)(=O)=O,[CH3] + C[C](CF)S(C)(=O)=O,89.8

Deprotonation enthalpy:

substituent,molecule,product,deprotonation enthalpy (kcal/mol)
4-nitrophenyl,O=CCC([SiH3])Cc1ccc([N+](=O)[O-])cc1,O=C[CH-]C([SiH3])Cc1ccc([N+](=O)[O-])cc1,344.6
cyano,N#CCC([SiH3])CC=O,N#CCC([SiH3])[CH-]C=O,347.1
4-pyridyl,O=CCC([SiH3])Cc1ccncc1,O=C[CH-]C([SiH3])Cc1ccncc1,348.7
benzyl,O=CCC([SiH3])CCc1ccccc1,O=C[CH-]C([SiH3])CCc1ccccc1,351.8
cyclopropyl,O=CCC([SiH3])CC1CC1,O=C[CH-]C([SiH3])CC1CC1,355.6
methyl,CCC([SiH3])CC=O,CCC([SiH3])[CH-]C=O,356.1
H,CC([SiH3])CC=O,CC([SiH3])[CH-]C=O,357.6

Hydrolysis of the C(=O)-O bond with O:

substituent,molecule,product,reaction enthalpy (kcal/mol)
H,CC(=O)OC(=O)CN(C)C,CC(=O)O + CN(C)CC(=O)O,-9.3
trifluoromethoxy,CN(C)CC(=O)OC(=O)COC(F)(F)F,CN(C)CC(=O)O + O=C(O)COC(F)(F)F,-9.0
tert-butyl,CN(C)CC(=O)OC(=O)CC(C)(C)C,CC(C)(C)CC(=O)O + CN(C)CC(=O)O,-9.0
amino,CN(C)CC(=O)OC(=O)CN,CN(C)CC(=O)O + NCC(=O)O,-9.0
2-furyl,CN(C)CC(=O)OC(=O)Cc1ccco1,CN(C)CC(=O)O + O=C(O)Cc1ccco1,-8.3
methylsulfonyl,CN(C)CC(=O)OC(=O)CS(C)(=O)=O,CN(C)CC(=O)O + CS(=O)(=O)CC(=O)O,-8.1